# Enthalpies of homolysis, computed (isolated molecules, 298.15 K, ±0.5 kcal/mol)

## O=C(CCO)OC(=O)CCF

| bond | radicals formed | enthalpy of homolysis (kcal/mol) |
| --- | --- | --- |
| C-C | [CH2]C(=O)OC(=O)CCF + [CH2]O | 84.0 |
| C-C | [CH2]C(=O)OC(=O)CCO + [CH2]F | 88.5 |
| C-C | O=[C]OC(=O)CCO + [CH2]CF | 90.1 |
| C-O | O=[C]CCO + [O]C(=O)CCF | 91.3 |
| C-O | [O]C(=O)CCO + O=[C]CCF | 91.5 |
| C-C | O=[C]OC(=O)CCF + [CH2]CO | 92.5 |
| C-H | O=C([CH]CF)OC(=O)CCO + [H] | 95.1 |
| C-H | O=C([CH]CO)OC(=O)CCF + [H] | 95.3 |
| C-H | O=C(C[CH]O)OC(=O)CCF + [H] | 95.7 |
| C-O | [CH2]CC(=O)OC(=O)CCF + [OH] | 96.0 |
| C-H | O=C(C[CH]F)OC(=O)CCO + [H] | 100.6 |
| O-H | [O]CCC(=O)OC(=O)CCF + [H] | 107.6 |
| C-F | [CH2]CC(=O)OC(=O)CCO + [F] | 112.5 |

## CC(C=O)S(C)(=O)=O

| bond | radicals formed | enthalpy of homolysis (kcal/mol) |
| --- | --- | --- |
| C-S | C[CH]C=O + C[S](=O)=O | 59.6 |
| C-S | CC(C=O)[S](=O)=O + [CH3] | 72.4 |
| C-C | C[CH]S(C)(=O)=O + [CH]=O | 81.5 |
| C-C | [CH3] + CS(=O)(=O)[CH]C=O | 87.9 |
| C-H | CC([C]=O)S(C)(=O)=O + [H] | 91.3 |
| C-H | C[C](C=O)S(C)(=O)=O + [H] | 92.1 |
| C-H | [CH2]C(C=O)S(C)(=O)=O + [H] | 100.9 |
| C-H | [CH2]S(=O)(=O)C(C)C=O + [H] | 104.5 |

## O=C(O)C(=O)C(F)(F)F

| bond | radicals formed | enthalpy of homolysis (kcal/mol) |
| --- | --- | --- |
| C-C | O=[C]O + O=[C]C(F)(F)F | 78.0 |
| C-C | O=[C]C(=O)O + F[C](F)F | 81.0 |
| C-O | O=[C]C(=O)C(F)(F)F + [OH] | 102.1 |
| C-F | O=C(O)C(=O)[C](F)F + [F] | 112.1 |
| O-H | [O]C(=O)C(=O)C(F)(F)F + [H] | 113.2 |

## FC(F)(F)OPCc1ccc(Cl)cc1

| bond | radicals formed | enthalpy of homolysis (kcal/mol) |
| --- | --- | --- |
| C-P | FC(F)(F)O[PH] + [CH2]c1ccc(Cl)cc1 | 61.1 |
| C-O | F[C](F)F + [O]PCc1ccc(Cl)cc1 | 75.7 |
| P-H | FC(F)(F)O[P]Cc1ccc(Cl)cc1 + [H] | 78.5 |
| C-H | FC(F)(F)OP[CH]c1ccc(Cl)cc1 + [H] | 88.4 |
| O-P | [O]C(F)(F)F + [PH]Cc1ccc(Cl)cc1 | 95.4 |
| C-Cl | FC(F)(F)OPCc1cc[c]cc1 + [Cl] | 97.0 |
| C-C | [CH2]POC(F)(F)F + Clc1cc[c]cc1 | 101.0 |
| C-H | FC(F)(F)OPCc1[c]cc(Cl)cc1 + [H] | 113.1 |
| C-H | FC(F)(F)OPCc1c[c]c(Cl)cc1 + [H] | 114.6 |
| C-F | [F] + F[C](F)OPCc1ccc(Cl)cc1 | 127.8 |

## CP(C)C1=CC(c2ccc(Cl)cc2)C1

| bond | radicals formed | enthalpy of homolysis (kcal/mol) |
| --- | --- | --- |
| C-P | [CH3] + C[P]C1=CC(c2ccc(Cl)cc2)C1 | 69.9 |
| C-H | CP(C)C1=C[C](c2ccc(Cl)cc2)C1 + [H] | 79.5 |
| C-P | C[P]C + Clc1ccc(C2C=[C]C2)cc1 | 87.7 |
| C-H | CP(C)C1=CC(c2ccc(Cl)cc2)[CH]1 + [H] | 92.1 |
| C-C | CP(C)C1=C[CH]C1 + Clc1cc[c]cc1 | 94.0 |
| C-Cl | CP(C)C1=CC(c2cc[c]cc2)C1 + [Cl] | 97.3 |
| C-H | [CH2]P(C)C1=CC(c2ccc(Cl)cc2)C1 + [H] | 97.8 |
| C-H | CP(C)C1=[C]C(c2ccc(Cl)cc2)C1 + [H] | 111.3 |
| C-H | CP(C)C1=CC(c2[c]cc(Cl)cc2)C1 + [H] | 113.0 |
| C-H | CP(C)C1=CC(c2c[c]c(Cl)cc2)C1 + [H] | 114.1 |

## OB(O)C1CCC2SCCC2N1

| bond | radicals formed | enthalpy of homolysis (kcal/mol) |
| --- | --- | --- |
| C-H | OB(O)[C]1CCC2SCCC2N1 + [H] | 83.8 |
| C-H | OB(O)C1CCC2S[CH]CC2N1 + [H] | 90.5 |
| C-H | OB(O)C1CC[C]2SCCC2N1 + [H] | 91.4 |
| C-H | OB(O)C1CCC2SCC[C]2N1 + [H] | 93.0 |
| N-H | OB(O)C1CCC2SCCC2[N]1 + [H] | 94.0 |
| C-B | O[B]O + [CH]1CCC2SCCC2N1 | 96.1 |
| C-H | OB(O)C1C[CH]C2SCCC2N1 + [H] | 98.5 |
| C-H | OB(O)C1CCC2SC[CH]C2N1 + [H] | 99.1 |
| C-H | OB(O)C1[CH]CC2SCCC2N1 + [H] | 99.3 |
| O-H | [O]B(O)C1CCC2SCCC2N1 + [H] | 108.3 |
| B-O | [OH] + O[B]C1CCC2SCCC2N1 | 150.9 |

## Oc1ccc2c(C(F)(F)F)c[nH]c2c1

| bond | radicals formed | enthalpy of homolysis (kcal/mol) |
| --- | --- | --- |
| O-H | [O]c1ccc2c(C(F)(F)F)c[nH]c2c1 + [H] | 84.6 |
| N-H | Oc1ccc2c(c1)[N]C=C2C(F)(F)F + [H] | 92.8 |
| C-O | [OH] + FC(F)(F)c1c[nH]c2c[c]ccc12 | 111.3 |
| C-H | Oc1[c]cc2c(C(F)(F)F)c[nH]c2c1 + [H] | 113.8 |
| C-H | Oc1c[c]c2c(C(F)(F)F)c[nH]c2c1 + [H] | 114.2 |
| C-H | Oc1[c]c2[nH]cc(C(F)(F)F)c2cc1 + [H] | 115.2 |
| C-C | Oc1ccc2[c]c[nH]c2c1 + F[C](F)F | 119.3 |
| C-H | Oc1ccc2c(C(F)(F)F)[c][nH]c2c1 + [H] | 120.9 |
| C-F | Oc1ccc2c([C](F)F)c[nH]c2c1 + [F] | 120.9 |